# Computed enthalpies of isomers of C7H11NS (gas phase, 298.15 K, from a machine-learned potential, ±0.19 kcal/mol)

isomer: ΔH relative to the lowest isomer listed (kcal/mol)
CS[C@@H]1C=C[C@H](N)C=C1: 0.3
CS[C@@H]1C=C[C@@H](N)C=C1: 0.0